Conformers (computed, isolated molecules, atoms numbered as in the SMILES, hydrogens last, ±0.4 kJ/mol)

C=C(C)BC[SiH3]

conformer,shape,energy above the lowest (kJ/mol)
1,C1-C2-B4-C5 -176°; C2-B4-C5-Si6 91°,0.0
2,C1-C2-B4-C5 7°; C2-B4-C5-Si6 -91°,7.0
3,C1-C2-B4-C5 180°; C2-B4-C5-Si6 180°,18.0

C=C(C)CBCC(C)=O

conformer,shape,energy above the lowest (kJ/mol)
1,C1-C2-C4-B5 86°; C2-C4-B5-C6 -107°; C4-B5-C6-C7 26°; B5-C6-C7-C8 109°,0.0
2,C1-C2-C4-B5 -109°; C2-C4-B5-C6 158°; C4-B5-C6-C7 144°; B5-C6-C7-C8 80°,3.9
3,C1-C2-C4-B5 76°; C2-C4-B5-C6 -104°; C4-B5-C6-C7 -126°; B5-C6-C7-C8 -87°,4.9

C=C(C)CBN(C)C

conformer,shape,energy above the lowest (kJ/mol)
1,C1-C2-C4-B5 -108°; C2-C4-B5-N6 170°; C4-B5-N6-C7 -179°,0.0
2,C1-C2-C4-B5 116°; C2-C4-B5-N6 -85°; C4-B5-N6-C7 -180°,0.4
3,C1-C2-C4-B5 -121°; C2-C4-B5-N6 78°; C4-B5-N6-C7 0°,0.5
4,C1-C2-C4-B5 103°; C2-C4-B5-N6 -138°; C4-B5-N6-C7 180°,0.9

C=C(C)CBS

conformer,shape,energy above the lowest (kJ/mol)
1,C1-C2-C4-B5 101°; C2-C4-B5-S6 -133°; C4-B5-S6-H15 0°,0.0
2,C1-C2-C4-B5 -95°; C2-C4-B5-S6 124°; C4-B5-S6-H15 -178°,0.1
3,C1-C2-C4-B5 -92°; C2-C4-B5-S6 -101°; C4-B5-S6-H15 177°,1.6
4,C1-C2-C4-B5 92°; C2-C4-B5-S6 96°; C4-B5-S6-H15 4°,1.6